**Enthalpies of homolysis of Cc1nscc1C(C)C, computed (gas phase, 298.15 K, ±0.02 eV)**

{"bond": "C-C", "radicals_formed": "C[CH]c1csnc1C + [CH3] (methyl radical)", "enthalpy_of_homolysis_ev": 3.302}
{"bond": "C-H", "radicals_formed": "C[C](C)c1csnc1C + [H] (hydrogen atom)", "enthalpy_of_homolysis_ev": 3.859}
{"bond": "C-H", "radicals_formed": "[CH2]c1nscc1C(C)C + [H] (hydrogen atom)", "enthalpy_of_homolysis_ev": 3.977}
{"bond": "C-H", "radicals_formed": "[CH2]C(C)c1csnc1C + [H] (hydrogen atom)", "enthalpy_of_homolysis_ev": 4.390}
{"bond": "C-C", "radicals_formed": "[CH3] (methyl radical) + CC(C)c1[c]nsc1", "enthalpy_of_homolysis_ev": 4.438}
{"bond": "C-C", "radicals_formed": "Cc1[c]csn1 + C[CH]C (isopropyl radical)", "enthalpy_of_homolysis_ev": 4.502}
{"bond": "C-H", "radicals_formed": "Cc1ns[c]c1C(C)C + [H] (hydrogen atom)", "enthalpy_of_homolysis_ev": 5.034}